## Electron affinities of radicals (calculated, gas phase, 298.15 K, ±0.5 kcal/mol)

| radical | anion | electron affinity (kcal/mol) |
| --- | --- | --- |
| [CH2]C(=O)Oc1cocc1Cl | [CH2-]C(=O)Oc1cocc1Cl | 52.8 |
| [CH2]C(=O)Oc1cocc1OC(C)=O | [CH2-]C(=O)Oc1cocc1OC(C)=O | 53.7 |